## Bond strengths of CCCN(C)N=O (computed, gas phase, 298.15 K, some bonds left out, machine-learned potential, ±1.8 kJ/mol)

| bond | radicals formed | bond dissociation enthalpy (kJ/mol) |
| --- | --- | --- |
| N-N | CCC[N]C + [N]=O | 193.4 |
| C-N | CCC[N]N=O + methyl radical ([CH3]) | 286.9 |
| C-N | [CH2]CC + C[N]N=O | 292.5 |
| C-C | ethyl radical ([CH2]C) + [CH2]N(C)N=O | 330.4 |
| C-H | [CH2]N(CCC)N=O + hydrogen atom ([H]) | 376.8 |
| C-C | methyl radical ([CH3]) + [CH2]CN(C)N=O | 379.0 |
| C-H | C[CH]CN(C)N=O + hydrogen atom ([H]) | 414.4 |
| C-H | [CH2]CCN(C)N=O + hydrogen atom ([H]) | 425.2 |